**Enthalpies of homolysis (computed, gas phase, 298.15 K, from a machine-learned potential, ±0.5 kcal/mol)**

**C#CCC(F)CC1CCC1**

bond	radicals formed	enthalpy of homolysis (kcal/mol)
C-C	[C]#C + [CH2]C(F)CC1CCC1	126.5
C-C	C#C[CH2] + F[CH]CC1CCC1	80.8
C-F	C#CC[CH]CC1CCC1 + fluorine atom ([F])	116.1
C-C	C#CC[CH]F + [CH2]C1CCC1	92.4
C-C	C#CCC([CH2])F + [CH]1CCC1	91.9
C-H	[C]#CCC(F)CC1CCC1 + hydrogen atom ([H])	133.4
C-H	C#C[CH]C(F)CC1CCC1 + hydrogen atom ([H])	90.5
C-H	C#CC[C](F)CC1CCC1 + hydrogen atom ([H])	99.2
C-H	C#CCC(F)[CH]C1CCC1 + hydrogen atom ([H])	99.7
C-H	C#CCC(F)C[C]1CCC1 + hydrogen atom ([H])	98.7
C-H	C#CCC(F)CC1[CH]CC1 + hydrogen atom ([H])	100.6
C-H	C#CCC(F)CC1C[CH]C1 + hydrogen atom ([H])	100.1

**C[Si](C)(C)C=CC=CCl**

bond	radicals formed	enthalpy of homolysis (kcal/mol)
C-Si	methyl radical ([CH3]) + C[Si](C)C=CC=CCl	89.3
C-Si	C[Si](C)C + [CH]=CC=CCl	102.6
C-C	[CH]=C[Si](C)(C)C + [CH]=CCl	113.5
C-Cl	[CH]=CC=C[Si](C)(C)C + chlorine atom ([Cl])	95.5
C-H	[CH2][Si](C)(C)C=CC=CCl + hydrogen atom ([H])	101.5
C-H	C[Si](C)(C)[C]=CC=CCl + hydrogen atom ([H])	102.2
C-H	C[Si](C)(C)C=[C]C=CCl + hydrogen atom ([H])	95.9
C-H	C[Si](C)(C)C=C[C]=CCl + hydrogen atom ([H])	101.4
C-H	C[Si](C)(C)C=CC=[C]Cl + hydrogen atom ([H])	109.3